Bond strengths, computed (isolated molecules, 298.15 K, machine-learned potential, ±0.6 kcal/mol):

**CC(=O)Oc1cccc(OCC(C)C)c1**

bond: radicals formed | bond dissociation enthalpy (kcal/mol)
- C-C: methyl radical, [CH3] + CC(C)COc1cccc(O[C]=O)c1 | 92.8
- C-O: acetyl radical, C[C]=O + CC(C)COc1cccc([O])c1 | 74.7
- C-O: CC([O])=O + CC(C)COc1c[c]ccc1 | 99.8
- C-O: CC(=O)Oc1c[c]ccc1 + CC(C)C[O] | 102.3
- C-O: CC(=O)Oc1cccc([O])c1 + [CH2]C(C)C | 68.4
- C-C: [CH2]Oc1cccc(OC(C)=O)c1 + isopropyl radical, C[CH]C | 87.2
- C-C: C[CH]COc1cccc(OC(C)=O)c1 + methyl radical, [CH3] | 89.8
- C-H: [CH2]C(=O)Oc1cccc(OCC(C)C)c1 + hydrogen atom, [H] | 98.5
- C-H: CC(=O)Oc1[c]ccc(OCC(C)C)c1 + hydrogen atom, [H] | 115.6
- C-H: CC(=O)Oc1c[c]cc(OCC(C)C)c1 + hydrogen atom, [H] | 112.9
- C-H: CC(=O)Oc1cc[c]c(OCC(C)C)c1 + hydrogen atom, [H] | 113.5
- C-H: CC(=O)Oc1cccc(O[CH]C(C)C)c1 + hydrogen atom, [H] | 97.0
- C-H: C[C](C)COc1cccc(OC(C)=O)c1 + hydrogen atom, [H] | 98.2
- C-H: [CH2]C(C)COc1cccc(OC(C)=O)c1 + hydrogen atom, [H] | 101.9
- C-H: CC(=O)Oc1[c]c(OCC(C)C)ccc1 + hydrogen atom, [H] | 112.5

**CC(=O)Oc1cccc(OCC(F)(F)F)c1**

- C-C: methyl radical, [CH3] + O=[C]Oc1cccc(OCC(F)(F)F)c1 | 93.5
- C-O: acetyl radical, C[C]=O + [O]c1cccc(OCC(F)(F)F)c1 | 75.4
- C-O: CC([O])=O + FC(F)(F)COc1c[c]ccc1 | 100.0
- C-O: CC(=O)Oc1c[c]ccc1 + [O]CC(F)(F)F | 101.9
- C-O: CC(=O)Oc1cccc([O])c1 + [CH2]C(F)(F)F | 65.8
- C-C: [CH2]Oc1cccc(OC(C)=O)c1 + F[C](F)F | 94.8
- C-F: CC(=O)Oc1cccc(OC[C](F)F)c1 + fluorine atom, [F] | 127.2
- C-H: [CH2]C(=O)Oc1cccc(OCC(F)(F)F)c1 + hydrogen atom, [H] | 98.5
- C-H: CC(=O)Oc1[c]ccc(OCC(F)(F)F)c1 + hydrogen atom, [H] | 114.9
- C-H: CC(=O)Oc1c[c]cc(OCC(F)(F)F)c1 + hydrogen atom, [H] | 113.2
- C-H: CC(=O)Oc1cc[c]c(OCC(F)(F)F)c1 + hydrogen atom, [H] | 113.6
- C-H: CC(=O)Oc1cccc(O[CH]C(F)(F)F)c1 + hydrogen atom, [H] | 97.2
- C-H: CC(=O)Oc1[c]c(OCC(F)(F)F)ccc1 + hydrogen atom, [H] | 112.3

**CC(=O)Oc1cccc(OCC2CC2)c1**

- C-C: methyl radical, [CH3] + O=[C]Oc1cccc(OCC2CC2)c1 | 92.7
- C-O: acetyl radical, C[C]=O + [O]c1cccc(OCC2CC2)c1 | 74.4
- C-O: CC([O])=O + [c]1cccc(OCC2CC2)c1 | 99.6
- C-O: CC(=O)Oc1c[c]ccc1 + [O]CC1CC1 | 101.6
- C-O: CC(=O)Oc1cccc([O])c1 + [CH2]C1CC1 | 64.7
- C-C: [CH2]Oc1cccc(OC(C)=O)c1 + [CH]1CC1 | 97.0
- C-H: [CH2]C(=O)Oc1cccc(OCC2CC2)c1 + hydrogen atom, [H] | 98.6
- C-H: CC(=O)Oc1[c]ccc(OCC2CC2)c1 + hydrogen atom, [H] | 114.6
- C-H: CC(=O)Oc1c[c]cc(OCC2CC2)c1 + hydrogen atom, [H] | 112.7
- C-H: CC(=O)Oc1cc[c]c(OCC2CC2)c1 + hydrogen atom, [H] | 113.2
- C-H: CC(=O)Oc1cccc(O[CH]C2CC2)c1 + hydrogen atom, [H] | 94.7
- C-H: CC(=O)Oc1cccc(OC[C]2CC2)c1 + hydrogen atom, [H] | 107.6
- C-H: CC(=O)Oc1cccc(OCC2[CH]C2)c1 + hydrogen atom, [H] | 108.9
- C-H: CC(=O)Oc1[c]c(OCC2CC2)ccc1 + hydrogen atom, [H] | 112.3

**CC(=O)Oc1cccc(OCC=O)c1**

- C-C: methyl radical, [CH3] + O=[C]Oc1cccc(OCC=O)c1 | 93.3
- C-O: acetyl radical, C[C]=O + [O]c1cccc(OCC=O)c1 | 75.4
- C-O: CC([O])=O + O=CCOc1c[c]ccc1 | 99.9
- C-O: CC(=O)Oc1c[c]ccc1 + [O]CC=O | 101.7
- C-O: CC(=O)Oc1cccc([O])c1 + [CH2]C=O | 57.6
- C-C: [CH2]Oc1cccc(OC(C)=O)c1 + formyl radical, [CH]=O | 79.0
- C-H: [CH2]C(=O)Oc1cccc(OCC=O)c1 + hydrogen atom, [H] | 98.8
- C-H: CC(=O)Oc1[c]ccc(OCC=O)c1 + hydrogen atom, [H] | 115.0
- C-H: CC(=O)Oc1c[c]cc(OCC=O)c1 + hydrogen atom, [H] | 113.2
- C-H: CC(=O)Oc1cc[c]c(OCC=O)c1 + hydrogen atom, [H] | 113.5
- C-H: CC(=O)Oc1cccc(O[CH]C=O)c1 + hydrogen atom, [H] | 85.3
- C-H: CC(=O)Oc1cccc(OC[C]=O)c1 + hydrogen atom, [H] | 90.1
- C-H: CC(=O)Oc1[c]c(OCC=O)ccc1 + hydrogen atom, [H] | 112.7

**CC(=O)Oc1cccc(OCCN)c1**

- C-C: methyl radical, [CH3] + NCCOc1cccc(O[C]=O)c1 | 93.0
- C-O: acetyl radical, C[C]=O + NCCOc1cccc([O])c1 | 74.8
- C-O: CC([O])=O + NCCOc1c[c]ccc1 | 99.8
- C-O: CC(=O)Oc1c[c]ccc1 + NCC[O] | 102.4
- C-O: CC(=O)Oc1cccc([O])c1 + [CH2]CN | 68.7
- C-C: [CH2]Oc1cccc(OC(C)=O)c1 + [CH2]N | 81.7
- C-N: [CH2]COc1cccc(OC(C)=O)c1 + amino radical, [NH2] | 87.2
- C-H: [CH2]C(=O)Oc1cccc(OCCN)c1 + hydrogen atom, [H] | 98.5
- C-H: CC(=O)Oc1[c]ccc(OCCN)c1 + hydrogen atom, [H] | 114.9
- C-H: CC(=O)Oc1c[c]cc(OCCN)c1 + hydrogen atom, [H] | 113.0
- C-H: CC(=O)Oc1cc[c]c(OCCN)c1 + hydrogen atom, [H] | 113.6
- C-H: CC(=O)Oc1cccc(O[CH]CN)c1 + hydrogen atom, [H] | 96.6
- C-H: CC(=O)Oc1cccc(OC[CH]N)c1 + hydrogen atom, [H] | 92.1
- N-H: CC(=O)Oc1cccc(OCC[NH])c1 + hydrogen atom, [H] | 101.0
- C-H: CC(=O)Oc1[c]c(OCCN)ccc1 + hydrogen atom, [H] | 112.7

**CC(=O)Oc1cccc(OCCl)c1**

- C-C: methyl radical, [CH3] + O=[C]Oc1cccc(OCCl)c1 | 93.6
- C-O: acetyl radical, C[C]=O + [O]c1cccc(OCCl)c1 | 76.0
- C-O: CC([O])=O + ClCOc1c[c]ccc1 | 100.2
- C-O: CC(=O)Oc1c[c]ccc1 + [O]CCl | 100.4
- C-O: CC(=O)Oc1cccc([O])c1 + [CH2]Cl | 66.0
- C-Cl: [CH2]Oc1cccc(OC(C)=O)c1 + chlorine atom, [Cl] | 82.7
- C-H: [CH2]C(=O)Oc1cccc(OCCl)c1 + hydrogen atom, [H] | 98.5
- C-H: CC(=O)Oc1[c]ccc(OCCl)c1 + hydrogen atom, [H] | 115.1
- C-H: CC(=O)Oc1c[c]cc(OCCl)c1 + hydrogen atom, [H] | 113.2
- C-H: CC(=O)Oc1cc[c]c(OCCl)c1 + hydrogen atom, [H] | 114.1
- C-H: CC(=O)Oc1cccc(O[CH]Cl)c1 + hydrogen atom, [H] | 97.9
- C-H: CC(=O)Oc1[c]c(OCCl)ccc1 + hydrogen atom, [H] | 113.1

**CC(=O)Oc1cccc(OCF)c1**

- C-C: methyl radical, [CH3] + O=[C]Oc1cccc(OCF)c1 | 93.6
- C-O: acetyl radical, C[C]=O + [O]c1cccc(OCF)c1 | 76.1
- C-O: CC([O])=O + FCOc1c[c]ccc1 | 100.1
- C-O: CC(=O)Oc1c[c]ccc1 + [O]CF | 98.9
- C-O: CC(=O)Oc1cccc([O])c1 + [CH2]F | 74.1
- C-F: [CH2]Oc1cccc(OC(C)=O)c1 + fluorine atom, [F] | 115.6
- C-H: [CH2]C(=O)Oc1cccc(OCF)c1 + hydrogen atom, [H] | 98.5
- C-H: CC(=O)Oc1[c]ccc(OCF)c1 + hydrogen atom, [H] | 115.0
- C-H: CC(=O)Oc1c[c]cc(OCF)c1 + hydrogen atom, [H] | 113.2
- C-H: CC(=O)Oc1cc[c]c(OCF)c1 + hydrogen atom, [H] | 114.6
- C-H: CC(=O)Oc1cccc(O[CH]F)c1 + hydrogen atom, [H] | 100.6
- C-H: CC(=O)Oc1[c]c(OCF)ccc1 + hydrogen atom, [H] | 113.7

**CC(=O)Oc1cccc(OCN(C)C)c1**

- C-C: methyl radical, [CH3] + CN(C)COc1cccc(O[C]=O)c1 | 92.9
- C-O: acetyl radical, C[C]=O + CN(C)COc1cccc([O])c1 | 74.8
- C-O: CC([O])=O + CN(C)COc1c[c]ccc1 | 99.8
- C-O: CC(=O)Oc1c[c]ccc1 + CN(C)C[O] | 101.8
- C-O: CC(=O)Oc1cccc([O])c1 + [CH2]N(C)C | 63.3
- C-N: [CH2]Oc1cccc(OC(C)=O)c1 + C[N]C | 82.0
- C-N: C[N]COc1cccc(OC(C)=O)c1 + methyl radical, [CH3] | 81.0
- C-H: [CH2]C(=O)Oc1cccc(OCN(C)C)c1 + hydrogen atom, [H] | 98.5
- C-H: CC(=O)Oc1[c]ccc(OCN(C)C)c1 + hydrogen atom, [H] | 115.0
- C-H: CC(=O)Oc1c[c]cc(OCN(C)C)c1 + hydrogen atom, [H] | 112.8
- C-H: CC(=O)Oc1cc[c]c(OCN(C)C)c1 + hydrogen atom, [H] | 113.2
- C-H: CC(=O)Oc1cccc(O[CH]N(C)C)c1 + hydrogen atom, [H] | 94.4
- C-H: [CH2]N(C)COc1cccc(OC(C)=O)c1 + hydrogen atom, [H] | 93.3
- C-H: CC(=O)Oc1[c]c(OCN(C)C)ccc1 + hydrogen atom, [H] | 112.4